Molecules relaxed and distorted: calculated positions (Å); atoms in the order of the SMILES, hydrogens last

O=C1N[C@@H](c2cccs2)[C@H]1c1cccs1:

Relaxed:
Positions:
O1 0.795 0.081 -3.599
C2 1.049 -0.174 -2.453
N3 2.026 0.253 -1.598
C4 1.628 -0.574 -0.461
C5 1.328 0.148 0.802
C6 1.550 -0.307 2.075
C7 1.080 0.589 3.071
C8 0.517 1.710 2.530
S9 0.545 1.678 0.820
C10 0.435 -1.081 -1.367
C11 -0.955 -0.737 -0.972
C12 -1.802 0.148 -1.579
C13 -3.052 0.263 -0.909
C14 -3.128 -0.538 0.193
S15 -1.686 -1.434 0.422
H16 2.836 0.830 -1.753
H17 2.333 -1.378 -0.246
H18 2.029 -1.252 2.283
H19 1.165 0.417 4.132
H20 0.098 2.558 3.045
H21 0.544 -2.139 -1.610
H22 -1.536 0.683 -2.479
H23 -3.854 0.907 -1.232
H24 -3.948 -0.651 0.881

3.232 eV higher:
Positions:
O1 0.795 0.081 -3.599
C2 1.049 -0.174 -2.453
N3 2.026 0.253 -1.598
C4 1.628 -0.574 -0.461
C5 1.328 0.148 0.802
C6 1.550 -0.307 2.075
C7 1.080 0.589 3.071
C8 0.517 1.710 2.530
S9 0.545 1.678 0.820
C10 0.435 -1.081 -1.367
C11 -0.955 -0.737 -0.972
C12 -1.802 0.148 -1.579
C13 -2.811 0.070 -0.813
C14 -3.128 -0.538 0.193
S15 -1.686 -1.434 0.422
H16 2.836 0.830 -1.753
H17 2.333 -1.378 -0.246
H18 2.029 -1.252 2.283
H19 1.165 0.417 4.132
H20 0.098 2.558 3.045
H21 0.544 -2.139 -1.610
H22 -1.536 0.683 -2.479
H23 -3.854 0.907 -1.232
H24 -3.948 -0.651 0.881

COCC1=C[C@@H]1C1CC1:

0.263 eV higher:
Positions:
C1 -0.671 2.865 -1.773
O2 -1.149 2.317 -0.521
C3 -0.235 1.532 0.123
C4 0.029 0.245 -0.539
C5 -0.212 -0.619 -1.486
C6 0.840 -1.017 -0.427
C7 0.614 -2.040 0.628
C8 0.804 -1.728 2.054
C9 -0.590 -1.964 1.484
H10 0.231 3.449 -1.573
H11 -1.439 3.467 -2.160
H12 -0.371 2.060 -2.467
H13 -0.602 1.349 1.127
H14 0.748 2.095 0.241
H15 -0.731 -0.914 -2.339
H16 1.898 -0.958 -0.768
H17 0.924 -3.069 0.348
H18 1.108 -0.671 2.255
H19 1.224 -2.436 2.716
H20 -1.240 -1.107 1.331
H21 -1.063 -2.865 1.771

Relaxed:
Positions:
C1 -0.668 2.845 -1.763
O2 -1.169 2.332 -0.546
C3 -0.223 1.538 0.126
C4 0.034 0.233 -0.525
C5 -0.193 -0.637 -1.458
C6 0.858 -1.026 -0.454
C7 0.613 -2.062 0.601
C8 0.797 -1.693 2.048
C9 -0.581 -1.947 1.499
H10 0.219 3.463 -1.587
H11 -1.451 3.460 -2.196
H12 -0.407 2.046 -2.459
H13 -0.612 1.371 1.131
H14 0.730 2.074 0.229
H15 -0.730 -0.922 -2.343
H16 1.902 -0.966 -0.761
H17 0.910 -3.067 0.330
H18 1.068 -0.667 2.259
H19 1.220 -2.422 2.721
H20 -1.233 -1.098 1.349
H21 -1.085 -2.853 1.797